Tautomeric equilibria, calculated (gas phase, 298.15 K, ±0.5 kcal/mol)

{"tautomer_a": "N=C(O)C1=C(O)OCC1CCl", "tautomer_b": "NC(=O)C1C(=O)OCC1CCl", "delta_h_a_to_b_kcal_per_mol": -26.0, "delta_g_a_to_b_kcal_per_mol": -26.1}
{"tautomer_a": "N=C(O)C1C(=O)OCC1CCl", "tautomer_b": "NC(=O)C1C(=O)OCC1CCl", "delta_h_a_to_b_kcal_per_mol": -12.8, "delta_g_a_to_b_kcal_per_mol": -13.2}
{"tautomer_a": "NC(O)=C1C(=O)OCC1CCl", "tautomer_b": "NC(=O)C1C(=O)OCC1CCl", "delta_h_a_to_b_kcal_per_mol": -9.6, "delta_g_a_to_b_kcal_per_mol": -10.2}
{"tautomer_a": "NC(=O)C1=C(O)OCC1CCl", "tautomer_b": "NC(=O)C1C(=O)OCC1CCl", "delta_h_a_to_b_kcal_per_mol": -12.2, "delta_g_a_to_b_kcal_per_mol": -12.3}
{"tautomer_a": "COC(=O)C=C(O)c1cccc(C(=O)O)c1", "tautomer_b": "COC(=O)CC(=O)c1cccc(C(=O)O)c1", "delta_h_a_to_b_kcal_per_mol": 2.5, "delta_g_a_to_b_kcal_per_mol": 1.9}
{"tautomer_a": "C=C(O)C=C(S)OCC=O", "tautomer_b": "CC(=O)CC(=S)OCC=O", "delta_h_a_to_b_kcal_per_mol": -22.6, "delta_g_a_to_b_kcal_per_mol": -23.2}
{"tautomer_a": "C=C(O)CC(=S)OCC=O", "tautomer_b": "CC(=O)CC(=S)OCC=O", "delta_h_a_to_b_kcal_per_mol": -11.5, "delta_g_a_to_b_kcal_per_mol": -13.0}
{"tautomer_a": "CC(=O)CC(=S)OC=CO", "tautomer_b": "CC(=O)CC(=S)OCC=O", "delta_h_a_to_b_kcal_per_mol": -11.1, "delta_g_a_to_b_kcal_per_mol": -10.7}
{"tautomer_a": "CC(O)=CC(=S)OCC=O", "tautomer_b": "CC(=O)CC(=S)OCC=O", "delta_h_a_to_b_kcal_per_mol": 2.7, "delta_g_a_to_b_kcal_per_mol": 1.5}
{"tautomer_a": "C=C(O)c1ccc(C(F)(F)F)cc1", "tautomer_b": "CC(=O)c1ccc(C(F)(F)F)cc1", "delta_h_a_to_b_kcal_per_mol": -11.5, "delta_g_a_to_b_kcal_per_mol": -11.9}
{"tautomer_a": "C=CC(O)C=C(O)C[Si](C)(C)C", "tautomer_b": "C=CC(O)CC(=O)C[Si](C)(C)C", "delta_h_a_to_b_kcal_per_mol": -13.4, "delta_g_a_to_b_kcal_per_mol": -13.1}
{"tautomer_a": "C=CC(O)CC(O)=C[Si](C)(C)C", "tautomer_b": "C=CC(O)CC(=O)C[Si](C)(C)C", "delta_h_a_to_b_kcal_per_mol": -11.4, "delta_g_a_to_b_kcal_per_mol": -11.3}
{"tautomer_a": "CSC(O)CC=C1C=CC(=N)C=C1", "tautomer_b": "CSC(O)C=Cc1ccc(N)cc1", "delta_h_a_to_b_kcal_per_mol": -18.0, "delta_g_a_to_b_kcal_per_mol": -18.7}